Distorted molecules: calculated positions (bohr) and forces (hartree/bohr, ±0.00018); atoms in the order of the SMILES, hydrogens last

CC(=O)NCC[C@@H](Br)c1ccc(C)cc1

Energy above the relaxed shape: 0.0560 hartree

atom	x (bohr)	y (bohr)	z (bohr)	Fx (hartree/bohr)	Fy (hartree/bohr)	Fz (hartree/bohr)
C1	-3.995	-2.427	-2.492	-0.0351	-0.0427	0.0233
C2	-1.682	-2.111	-3.907	0.0609	-0.0324	0.0910
O3	-1.573	-1.490	-6.020	0.0071	0.0221	-0.0710
N4	0.564	-2.699	-2.414	-0.0421	0.0216	-0.0682
C5	2.929	-2.061	-3.590	-0.0180	-0.0307	-0.0311
C6	3.713	0.646	-3.664	0.0191	0.0110	-0.0096
C7	4.334	1.605	-1.068	0.0234	0.0005	0.0275
Br8	5.667	5.061	-1.355	-0.0004	0.0058	-0.0018
C9	2.207	1.605	0.876	-0.0002	0.0125	-0.0162
C10	2.376	0.127	2.976	-0.0082	-0.0329	0.0401
C11	0.249	-0.235	4.697	0.0265	0.0270	-0.0613
C12	-2.009	0.941	4.155	0.0488	0.0089	-0.0200
C13	-4.080	0.680	5.806	-0.0934	0.0841	0.0079
C14	-2.039	2.636	2.141	-0.0042	0.0131	-0.0195
C15	-0.039	3.030	0.541	0.0183	0.0045	-0.0431
H16	-5.149	-3.903	-3.512	0.0075	0.0193	0.0091
H17	-4.950	-0.628	-2.562	-0.0091	0.0022	0.0073
H18	-3.699	-3.226	-0.520	-0.0046	0.0187	-0.0232
H19	0.390	-2.888	-0.592	-0.0024	0.0011	0.0292
H20	2.734	-2.856	-5.574	0.0080	0.0134	0.0213
H21	4.261	-3.184	-2.629	0.0259	-0.0123	0.0085
H22	5.463	0.828	-4.894	-0.0228	-0.0006	0.0137
H23	2.225	1.810	-4.426	-0.0047	0.0034	-0.0087
H24	6.079	0.631	-0.310	-0.0247	0.0049	-0.0052
H25	4.119	-0.983	3.301	-0.0115	0.0087	-0.0002
H26	0.329	-1.350	6.296	0.0094	-0.0248	0.0286
H27	-4.068	-0.805	7.013	0.0042	-0.0465	0.0358
H28	-5.993	0.751	4.833	0.0228	-0.0108	0.0033
H29	-4.416	2.513	6.990	0.0150	-0.0299	-0.0130
H30	-3.686	3.717	1.692	-0.0131	0.0019	0.0041
H31	-0.155	4.279	-1.277	-0.0022	-0.0212	0.0414

CC(=O)O[SiH2]OCC#N

Energy above the relaxed shape: 0.1201 hartree

atom	x (bohr)	y (bohr)	z (bohr)	Fx (hartree/bohr)	Fy (hartree/bohr)	Fz (hartree/bohr)
C1	-3.660	2.637	1.906	0.0250	0.0691	0.0380
C2	-1.581	2.202	0.304	0.1683	-0.0841	-0.0254
O3	0.868	2.511	0.639	-0.1014	0.0187	-0.0002
O4	-2.052	0.462	-1.492	-0.0052	-0.0005	-0.0288
Si5	0.320	-0.737	-3.420	-0.0112	-0.0057	0.0198
O6	2.082	-2.877	-2.026	0.0096	0.0254	0.0165
C7	3.869	-2.269	0.194	-0.1254	-0.2097	-0.0104
C8	1.894	-2.882	2.545	0.1366	0.0329	-0.1738
N9	0.983	-2.841	4.412	-0.0790	-0.0051	0.1386
H10	-4.884	3.539	0.691	-0.0473	0.0136	-0.0216
H11	-4.390	1.004	2.814	-0.0021	-0.0099	0.0075
H12	-2.896	4.247	3.064	-0.0177	-0.0228	0.0089
H13	-1.039	-2.287	-5.357	0.0037	0.0121	0.0066
H14	2.033	1.256	-4.230	-0.0044	0.0065	-0.0070
H15	4.885	-4.225	-0.220	0.0061	0.0594	0.0278
H16	4.390	-0.520	0.106	0.0444	0.1001	0.0036

NC[C@@H](O)[C@H](O)[C@H]1CO1

Energy above the relaxed shape: 0.0457 hartree

atom	x (bohr)	y (bohr)	z (bohr)	Fx (hartree/bohr)	Fy (hartree/bohr)	Fz (hartree/bohr)
N1	-2.969	2.721	-1.275	0.0000	-0.0004	0.0004
C2	-0.213	2.966	-1.332	0.0003	0.0007	-0.0005
C3	0.868	1.900	1.106	0.0015	-0.0008	-0.0035
O4	-0.220	3.152	3.215	0.0007	-0.0018	-0.0012
C5	0.432	-0.932	1.429	-0.0462	0.0178	0.0349
O6	1.454	-1.731	3.763	0.0020	-0.0040	-0.0056
C7	1.248	-2.525	-0.558	0.1947	0.0496	-0.0139
C8	0.544	-4.868	-1.394	-0.0383	-0.0610	-0.0078
O9	0.219	-2.641	-2.905	-0.0407	0.0031	-0.0253
H10	-3.785	4.012	-2.416	0.0000	0.0003	-0.0004
H11	-3.479	0.999	-1.931	-0.0005	0.0002	-0.0001
H12	0.660	2.046	-2.962	0.0002	0.0001	0.0002
H13	0.256	4.970	-1.394	0.0001	-0.0006	0.0001
H14	2.899	2.250	1.189	0.0001	-0.0007	-0.0003
H15	-1.979	3.357	2.762	-0.0002	-0.0001	0.0001
H16	-1.609	-1.297	1.369	-0.0100	0.0092	0.0116
H17	1.025	-0.429	4.959	-0.0008	0.0008	-0.0010
H18	3.662	-2.185	-0.884	-0.0611	-0.0082	0.0154
H19	1.734	-6.301	-2.232	0.0053	0.0038	0.0065
H20	-1.149	-5.522	-0.451	-0.0070	-0.0079	-0.0096